# Electron affinities of radicals (calculated, isolated molecules, 298.15 K, machine-learned potential, ±2 kJ/mol)

| radical | anion | electron affinity (kJ/mol) |
| --- | --- | --- |
| CC(C)(C)N1CC(C[NH])CC1=O | CC(C)(C)N1CC(C[NH-])CC1=O | 117 |
| CC([NH])CC(F)(F)F | CC([NH-])CC(F)(F)F | 119 |
| CC(C)(C)N1CC(CN)[CH]C1=O | CC(C)(C)N1CC(CN)[CH-]C1=O | 162 |
| NCc1ncc([S])cn1 | NCc1ncc([S-])cn1 | 279 |
| [C]#CCOCF | [C-]#CCOCF | 326 |
| NCCCP([O])(=O)O | NCCCP(=O)([O-])O | 381 |